# Electron affinities of radicals (calculated, isolated molecules, 298.15 K, ±0.4 kcal/mol)

radical: anion; electron affinity (kcal/mol)
- [S]C1CCCC1S: [S-]C1CCCC1S; 57.7
- [S]C1CCCC1Cl: [S-]C1CCCC1Cl; 57.8